Relaxed molecules: calculated positions (Å); atoms in no particular order

29
C10H13NO5
H 0.759 1.339 -1.034
H -0.300 -0.028 2.591
O 0.622 3.682 -0.630
H 1.407 1.705 1.421
C 2.049 1.152 0.730
N 1.714 3.147 -0.641
H 3.546 1.218 -1.135
H 2.120 -0.624 1.876
C -1.942 -0.744 1.436
H 2.432 -0.869 0.165
O 2.791 3.722 -0.541
H 3.595 2.315 0.974
C -1.419 -1.568 -0.768
C -0.077 -1.264 -0.542
C -4.130 -2.134 -1.097
H -3.915 -1.484 -1.947
C -2.356 -1.304 0.225
C 0.352 -0.707 0.656
H -2.685 -0.552 2.198
C -0.607 -0.454 1.643
H 0.647 -1.468 -1.321
O 3.420 1.368 1.013
H -5.203 -2.253 -0.996
H -3.669 -3.109 -1.259
H -1.711 -2.005 -1.710
C 1.751 1.620 -0.699
C 1.794 -0.343 0.875
O 2.697 1.201 -1.596
O -3.686 -1.555 0.116

Bonds of each atom but hydrogen, with their lengths:
O3: N6 1.216
C5: H4 1.093, O22 1.416, C26 1.533, C27 1.524
N6: O3 1.216, O11 1.225, C26 1.529
C9: C17 1.397, H19 1.081, C20 1.382
O11: N6 1.225
C13: C14 1.394, C17 1.391, H25 1.079
C14: C13 1.394, C18 1.389, H21 1.083
C15: H16 1.091, H23 1.084, H24 1.091, O29 1.416
C17: C9 1.397, C13 1.391, O29 1.358
C18: C14 1.389, C20 1.399, C27 1.503
C20: H2 1.084, C9 1.382, C18 1.399
O22: C5 1.416, H12 0.964
C26: H1 1.084, C5 1.533, N6 1.529, O28 1.369
C27: C5 1.524, H8 1.090, H10 1.090, C18 1.503
O28: H7 0.966, C26 1.369
O29: C15 1.416, C17 1.358

Double bond: N6=O11
Aromatic bonds: C9:C17, C9:C20, C13:C14, C13:C17, C14:C18, C18:C20

C5 [C@@H]: H4, O22, C26 clockwise seen from C27
C26 [C@H]: H1, O28, N6 anticlockwise seen from C5

SMILES: COc1ccc(C[C@@H](O)[C@H](O)[N+](=O)[O-])cc1

Atoms in the order of the SMILES: C15, O29, C17, C13, C14, C18, C27, C5, O22, C26, O28, N6, O11, O3, C20, C9

27
C8H15NO2S
H 0.552 1.439 0.478
H 0.173 3.168 0.736
C -0.004 -1.312 1.503
H 1.876 -2.614 -0.086
C -1.059 -1.034 0.729
H -2.905 0.122 -0.616
C 1.828 -1.517 -0.064
O -0.921 -0.457 -0.514
H -2.450 1.822 -2.430
H 1.880 -0.963 3.236
C 2.231 -1.400 2.304
H 0.115 2.492 -0.917
C -0.865 0.581 -3.058
H -2.067 -1.280 1.037
H -0.217 -1.772 2.459
H 1.182 -1.177 -0.865
H -0.814 1.002 -4.052
O -2.583 3.019 -0.170
C -1.895 0.510 -0.796
H 2.830 -1.124 -0.228
H -0.176 -0.213 -2.807
S -1.776 1.923 0.423
C -1.764 1.023 -2.182
N 1.338 -1.030 1.220
H 2.308 -2.488 2.429
H 3.226 -1.009 2.096
C -0.045 2.287 0.139

Bonds of each atom but hydrogen, with their lengths:
C3: C5 1.338, H15 1.082, N24 1.400
C5: C3 1.338, O8 1.377, H14 1.082
C7: H4 1.098, H16 1.084, H20 1.089, N24 1.458
O8: C5 1.377, C19 1.401
C11: H10 1.088, N24 1.452, H25 1.098, H26 1.089
C13: H17 1.081, H21 1.081, C23 1.331
O18: S22 1.485
C19: H6 1.097, O8 1.401, S22 1.870, C23 1.484
S22: O18 1.485, C19 1.870, C27 1.792
C23: H9 1.082, C13 1.331, C19 1.484
N24: C3 1.400, C7 1.458, C11 1.452
C27: H1 1.091, H2 1.086, H12 1.088, S22 1.792

Double bonds: C3=C5, C13=C23, O18=S22

C19 [C@@H]: H6, O8, S22 clockwise seen from C23
C5=C3 Z: O8 and N24 on the same side

SMILES: C=C[C@@H](O/C=C\N(C)C)[S@@](C)=O

Atoms in the order of the SMILES: C13, C23, C19, O8, C5, C3, N24, C11, C7, S22, C27, O18

22
C6H12N2O2
H -1.233 -2.198 1.615
H 0.995 2.290 -1.326
N 0.343 1.691 -0.848
H -0.808 -0.068 0.394
H 1.347 -3.483 0.330
C -0.978 2.049 -0.817
H 0.123 -2.885 2.506
C -1.300 3.322 -1.556
N 0.178 -0.295 0.363
C -0.252 -1.977 2.037
H -0.466 4.020 -1.560
H -0.045 -2.860 -0.566
H -1.549 3.073 -2.587
C 0.979 0.548 -0.303
H -0.369 -1.213 2.804
C 0.910 -2.589 -0.113
O -1.841 1.389 -0.264
C 0.703 -1.520 0.949
O 2.178 0.419 -0.464
H 1.670 -1.270 1.387
H 1.579 -2.225 -0.890
H -2.167 3.781 -1.094

Bonds of each atom but hydrogen, with their lengths:
N3: H2 1.006, C6 1.369, C14 1.417
C6: N3 1.369, C8 1.507, O17 1.219
C8: C6 1.507, H11 1.088, H13 1.089, H22 1.084
N9: H4 1.012, C14 1.340, C18 1.456
C10: H1 1.091, H7 1.089, H15 1.089, C18 1.518
C14: N3 1.417, N9 1.340, O19 1.217
C16: H5 1.089, H12 1.091, C18 1.521, H21 1.088
O17: C6 1.219
C18: N9 1.456, C10 1.518, C16 1.521, H20 1.091
O19: C14 1.217

Double bonds: C6=O17, C14=O19

SMILES: CC(=O)NC(=O)NC(C)C

Atoms in the order of the SMILES: C8, C6, O17, N3, C14, O19, N9, C18, C10, C16

26
C11H10N2O3
O 1.500 -0.760 -3.911
O 2.417 -1.519 -1.987
C -2.185 2.736 2.070
H -3.990 3.001 3.206
C 1.393 -1.140 0.186
H 3.530 -1.843 -5.039
C 0.198 -0.473 0.516
C -1.195 1.853 1.659
H 0.105 -0.091 -2.523
C -2.286 0.086 2.898
C -3.224 2.307 2.892
O -0.266 -0.388 1.783
C 2.377 -1.347 -3.336
H -0.393 2.180 1.017
H -4.067 0.639 3.947
N 0.344 -0.339 -1.581
H 3.579 -3.051 -3.730
C -1.260 0.530 2.077
C -3.267 0.981 3.307
C 1.431 -1.022 -1.181
H -2.144 3.766 1.746
C 3.570 -1.990 -3.966
H 4.478 -1.552 -3.558
N -0.442 0.010 -0.532
H 2.098 -1.628 0.832
H -2.299 -0.948 3.207

Bonds of each atom but hydrogen, with their lengths:
O1: C13 1.202
O2: C13 1.361, C20 1.367
C3: C8 1.389, C11 1.393, H21 1.081
C5: C7 1.408, C20 1.373, H25 1.074
C7: C5 1.408, O12 1.352, N24 1.320
C8: C3 1.389, H14 1.078, C18 1.389
C10: C18 1.387, C19 1.389, H26 1.079
C11: C3 1.393, H4 1.080, C19 1.390
O12: C7 1.352, C18 1.385
C13: O1 1.202, O2 1.361, C22 1.495
N16: H9 1.003, C20 1.345, N24 1.356
C18: C8 1.389, C10 1.387, O12 1.385
C19: C10 1.389, C11 1.390, H15 1.080
C20: O2 1.367, C5 1.373, N16 1.345
C22: H6 1.084, C13 1.495, H17 1.087, H23 1.088
N24: C7 1.320, N16 1.356

Double bond: O1=C13
Aromatic bonds: C3:C8, C3:C11, C5:C7, C5:C20, C7:N24, C8:C18, C10:C18, C10:C19, C11:C19, N16:C20, N16:N24

SMILES: CC(=O)Oc1cc(Oc2ccccc2)n[nH]1

Atoms in the order of the SMILES: C22, C13, O1, O2, C20, C5, C7, O12, C18, C10, C19, C11, C3, C8, N24, N16

21
C5H12N2OSi
H 1.248 0.903 2.504
C 0.565 0.129 0.075
H -0.113 0.796 -3.045
C -0.263 -0.164 1.334
H -1.095 -0.180 -1.009
H -2.073 0.745 1.098
H 1.431 0.847 -2.199
H -0.213 -2.214 -3.317
N -0.130 0.104 -1.078
C -0.643 1.374 3.287
H -0.255 2.025 4.056
N -1.691 -0.192 1.044
H 1.731 -1.255 -4.360
H 1.868 -2.152 -2.118
H -2.180 -0.746 1.734
H -1.717 1.248 3.246
C 0.536 0.246 -2.362
H 0.032 -1.181 1.609
Si 1.016 -1.429 -3.079
C 0.178 0.759 2.439
O 1.765 0.340 0.143

Bonds of each atom but hydrogen, with their lengths:
C2: C4 1.535, N9 1.346, O21 1.220
C4: C2 1.535, N12 1.457, H18 1.094, C20 1.506
N9: C2 1.346, H5 1.008, C17 1.453
C10: H11 1.080, H16 1.082, C20 1.331
N12: C4 1.457, H6 1.013, H15 1.011
C17: H3 1.091, H7 1.090, N9 1.453, Si19 1.884
Si19: H8 1.478, H13 1.477, H14 1.474, C17 1.884
C20: H1 1.082, C4 1.506, C10 1.331
O21: C2 1.220

Double bonds: C2=O21, C10=C20

C4 [C@@H]: H18, N12, C2 clockwise seen from C20

SMILES: C=C[C@@H](N)C(=O)NC[SiH3]

Atoms in the order of the SMILES: C10, C20, C4, N12, C2, O21, N9, C17, Si19

32
C15H16O
H -1.476 4.306 2.149
H -1.667 -1.520 1.821
O 0.775 -2.275 -3.740
H 2.074 -3.874 -3.494
H 1.566 -2.212 0.758
H 2.849 -2.283 -3.692
H -3.048 0.322 2.202
C -0.957 0.487 1.755
C -0.742 -1.377 -2.207
H 0.016 -1.343 2.282
C 0.105 1.375 1.585
C -1.328 3.239 2.043
C 1.111 3.680 1.577
C -0.059 2.749 1.731
C -2.214 0.998 2.070
H 2.276 -2.777 -1.517
H 1.799 3.321 0.813
C -1.125 -1.060 -0.918
H -1.373 -1.150 -3.053
H 2.048 -3.062 -5.074
C 2.010 -2.910 -4.001
C 0.488 -2.002 -2.438
C 1.321 -2.299 -1.367
H -2.073 -0.564 -0.754
H 1.667 3.760 2.512
C 0.912 -1.973 -0.071
C -0.305 -1.357 0.177
H 1.081 0.982 1.319
C -0.740 -0.996 1.575
H -3.377 2.761 2.448
C -2.398 2.370 2.210
H 0.783 4.680 1.301

Bonds of each atom but hydrogen, with their lengths:
O3: C21 1.413, C22 1.361
C8: C11 1.395, C15 1.393, C29 1.510
C9: C18 1.382, H19 1.080, C22 1.399
C11: C8 1.395, C14 1.391, H28 1.085
C12: H1 1.082, C14 1.396, C31 1.389
C13: C14 1.503, H17 1.089, H25 1.091, H32 1.088
C14: C11 1.391, C12 1.396, C13 1.503
C15: H7 1.082, C8 1.393, C31 1.391
C18: C9 1.382, H24 1.082, C27 1.400
C21: O3 1.413, H4 1.091, H6 1.092, H20 1.084
C22: O3 1.361, C9 1.399, C23 1.389
C23: H16 1.078, C22 1.389, C26 1.398
C26: H5 1.083, C23 1.398, C27 1.386
C27: C18 1.400, C26 1.386, C29 1.508
C29: H2 1.093, C8 1.510, H10 1.092, C27 1.508
C31: C12 1.389, C15 1.391, H30 1.081

Aromatic bonds: C8:C11, C8:C15, C9:C18, C9:C22, C11:C14, C12:C14, C12:C31, C15:C31, C18:C27, C22:C23, C23:C26, C26:C27

SMILES: COc1ccc(Cc2cccc(C)c2)cc1

Atoms in the order of the SMILES: C21, O3, C22, C9, C18, C27, C29, C8, C15, C31, C12, C14, C13, C11, C26, C23

9
CH3FN2OS
S 1.647 -1.076 1.240
H -0.669 -0.889 0.910
O 1.119 0.976 -0.908
H -1.191 1.769 -0.998
H 1.959 -1.970 0.290
F -2.114 0.485 0.122
C 0.174 0.451 -0.381
N -1.127 0.767 -0.852
N 0.203 -0.514 0.580

Bonds of each atom but hydrogen, with their lengths:
S1: H5 1.341, N9 1.684
O3: C7 1.203
F6: N8 1.415
C7: O3 1.203, N8 1.419, N9 1.362
N8: H4 1.015, F6 1.415, C7 1.419
N9: S1 1.684, H2 1.005, C7 1.362

Double bond: O3=C7

SMILES: O=C(NF)NS

Atoms in the order of the SMILES: O3, C7, N8, F6, N9, S1

22
C7H11NO3
C 0.436 -0.131 0.713
H 0.835 -0.277 -2.606
O 0.605 -0.489 1.862
H 1.510 1.045 -1.668
H -1.348 -0.051 -1.477
N -2.392 -0.506 0.941
C 0.797 0.220 -1.640
O 2.979 -1.434 0.928
H -2.569 1.530 0.526
H -0.884 1.625 -1.796
H 0.691 -1.694 -0.642
C 1.159 -0.713 -0.490
H -0.053 1.889 0.464
H -1.967 -1.073 1.662
C -0.604 0.718 -1.265
C 2.640 -0.975 -0.283
H 2.212 -1.355 1.523
H -1.708 1.209 2.027
C -0.539 0.929 0.249
O 3.450 -0.815 -1.152
H -3.386 -0.506 1.119
C -1.859 0.855 1.005

Bonds of each atom but hydrogen, with their lengths:
C1: O3 1.215, C12 1.519, C19 1.513
O3: C1 1.215
N6: H14 1.011, H21 1.010, C22 1.463
C7: H2 1.087, H4 1.091, C12 1.524, C15 1.533
O8: C16 1.339, H17 0.974
C12: C1 1.519, C7 1.524, H11 1.097, C16 1.518
C15: H5 1.091, C7 1.533, H10 1.088, C19 1.530
C16: O8 1.339, C12 1.518, O20 1.199
C19: C1 1.513, H13 1.097, C15 1.530, C22 1.523
O20: C16 1.199
C22: N6 1.463, H9 1.090, H18 1.092, C19 1.523

Double bonds: C1=O3, C16=O20

C12 [C@@H]: H11, C16, C1 clockwise seen from C7

SMILES: NC[C@@H]1CC[C@@H](C(=O)O)C1=O

Atoms in the order of the SMILES: N6, C22, C19, C15, C7, C12, C16, O20, O8, C1, O3